Conformers of FC(F)(F)c1nnn(COc2[nH]cc3cnc4c(c23)CC4)n1 (calculated, isolated molecules, atoms numbered as in the SMILES, hydrogens last, ±0.4 kJ/mol):

conformer: shape | relative energy (kJ/mol)
1: F1-C2-C5-N6 -67°; N7-N8-C9-O10 -116°; N8-C9-O10-C11 -101°; C9-O10-C11-N12 72°; hydrogen bond N12-H···N22 2.19 Å | 0.0
2: F1-C2-C5-N6 -104°; N7-N8-C9-O10 -119°; N8-C9-O10-C11 -101°; C9-O10-C11-N12 75°; hydrogen bond N12-H···N22 2.23 Å | 0.9
3: F1-C2-C5-N6 -70°; N7-N8-C9-O10 -116°; N8-C9-O10-C11 61°; C9-O10-C11-N12 -141° | 1.1
4: F1-C2-C5-N6 -54°; N7-N8-C9-O10 -65°; N8-C9-O10-C11 -60°; C9-O10-C11-N12 141° | 1.9
5: F1-C2-C5-N6 -68°; N7-N8-C9-O10 62°; N8-C9-O10-C11 -101°; C9-O10-C11-N12 70°; hydrogen bond N12-H···N7 2.19 Å | 2.2